Calculated conformers (isolated molecules, atoms numbered as in the SMILES, hydrogens last, ±0.004 eV):

CC(=O)[C@@]1(OCn2cc(CCO)nn2)OCCC[C@H]1/C(Cl)=N/O:

conformer: shape | ΔE (eV)
1: C1-C2-C4-O5 -98°; C2-C4-O5-C6 -48°; C4-O5-C6-N7 -71°; O5-C6-N7-C8 108°; C8-C9-C10-C11 -99°; C2 on C4 equatorial; O5 on C4 axial; C20 on C19 axial | 0.000
2: C1-C2-C4-O5 -151°; C2-C4-O5-C6 44°; C4-O5-C6-N7 57°; O5-C6-N7-C8 -92°; C8-C9-C10-C11 49°; C2 on C4 equatorial; O5 on C4 axial; C20 on C19 axial; hydrogen bond O12-H···O15 2.19 Å | 0.001
3: C1-C2-C4-O5 -167°; C2-C4-O5-C6 63°; C4-O5-C6-N7 -146°; O5-C6-N7-C8 68°; C8-C9-C10-C11 -136°; hydrogen bond O12-H···N13 2.06 Å | 0.045
4: C1-C2-C4-O5 -170°; C2-C4-O5-C6 63°; C4-O5-C6-N7 90°; O5-C6-N7-C8 -103°; C8-C9-C10-C11 -152°; hydrogen bond O12-H···N13 2.06 Å | 0.051

CC(=O)[C@@]1(OCn2cc(CCO)nn2)OCCC[C@H]1/C(Cl)=N\O:

1: C1-C2-C4-O5 -135°; C2-C4-O5-C6 69°; C4-O5-C6-N7 -75°; O5-C6-N7-C8 -62°; C8-C9-C10-C11 64°; C2 on C4 equatorial; O5 on C4 axial; C20 on C19 axial; hydrogen bond O12-H···O3 1.96 Å | 0.000
2: C1-C2-C4-O5 55°; C2-C4-O5-C6 73°; C4-O5-C6-N7 -74°; O5-C6-N7-C8 101°; C8-C9-C10-C11 -43°; C2 on C4 equatorial; O5 on C4 axial; C20 on C19 axial; hydrogen bond O12-H···O3 1.96 Å | 0.085
3: C1-C2-C4-O5 75°; C2-C4-O5-C6 59°; C4-O5-C6-N7 80°; O5-C6-N7-C8 -96°; C8-C9-C10-C11 115°; C2 on C4 equatorial; O5 on C4 axial; C20 on C19 axial | 0.158
4: C1-C2-C4-O5 -142°; C2-C4-O5-C6 72°; C4-O5-C6-N7 -73°; O5-C6-N7-C8 -66°; C8-C9-C10-C11 108° | 0.295
5: C1-C2-C4-O5 -106°; C2-C4-O5-C6 49°; C4-O5-C6-N7 79°; O5-C6-N7-C8 65°; C8-C9-C10-C11 -117°; C2 on C4 equatorial; O5 on C4 axial; C20 on C19 axial | 0.318

CC(=O)N[C@@]12SC[C@@](O)(C(N)=O)C[C@H]1[C@@]2(NC#N)S(N)(=O)=O:

1: C1-C2-N4-C5 176°; C2-N4-C5-S6 -68°; C7-C8-O9-H29 118°; C7-C8-C10-N11 64°; C8-C10-N11-H30 0°; N4 on C5 axial; C15 on C5 equatorial; O9 on C8 axial; C10 on C8 equatorial; C15 on C14 equatorial; hydrogen bond O9-H···O12 1.88 Å; hydrogen bond N11-H···O3 1.89 Å | 0.000
2: C1-C2-N4-C5 169°; C2-N4-C5-S6 81°; C7-C8-O9-H29 -27°; C7-C8-C10-N11 -113°; C8-C10-N11-H30 -178°; N4 on C5 axial; C15 on C5 equatorial; O9 on C8 axial; C10 on C8 equatorial; C15 on C14 equatorial | 0.066
3: C1-C2-N4-C5 171°; C2-N4-C5-S6 92°; C7-C8-O9-H29 125°; C7-C8-C10-N11 60°; C8-C10-N11-H30 -8°; N4 on C5 axial; C15 on C5 equatorial; O9 on C8 axial; C10 on C8 equatorial; C15 on C14 equatorial; hydrogen bond O9-H···O12 1.92 Å; hydrogen bond N20-H···O3 2.07 Å | 0.176
4: C1-C2-N4-C5 -8°; C2-N4-C5-S6 78°; C7-C8-O9-H29 121°; C7-C8-C10-N11 61°; C8-C10-N11-H30 -3°; N4 on C5 axial; C15 on C5 equatorial; O9 on C8 axial; C10 on C8 equatorial; C15 on C14 equatorial; hydrogen bond N4-H···O22 2.28 Å; hydrogen bond O9-H···O12 1.91 Å | 0.229
5: C1-C2-N4-C5 -22°; C2-N4-C5-S6 81°; C7-C8-O9-H29 -165°; C7-C8-C10-N11 -104°; C8-C10-N11-H30 175°; N4 on C5 axial; C15 on C5 equatorial; O9 on C8 axial; C10 on C8 equatorial; C15 on C14 equatorial | 0.270

CC(=O)N[C@@]12SC[C@](O)(C(N)=O)C[C@@H]1[C@@]2(NC#N)S(N)(=O)=O:

1: C1-C2-N4-C5 -179°; C2-N4-C5-S6 -85°; C7-C8-O9-H29 73°; C7-C8-C10-N11 126°; C8-C10-N11-H30 -180°; hydrogen bond O9-H···O3 1.78 Å | 0.000
2: C1-C2-N4-C5 -179°; C2-N4-C5-S6 -82°; C7-C8-O9-H29 47°; C7-C8-C10-N11 129°; C8-C10-N11-H30 -7°; hydrogen bond N4-H···O21 2.29 Å; hydrogen bond O9-H···O3 1.74 Å | 0.005
3: C1-C2-N4-C5 180°; C2-N4-C5-S6 -83°; C7-C8-O9-H29 45°; C7-C8-C10-N11 122°; C8-C10-N11-H30 -180°; hydrogen bond O9-H···O3 1.74 Å | 0.064
4: C1-C2-N4-C5 170°; C2-N4-C5-S6 82°; C7-C8-O9-H29 24°; C7-C8-C10-N11 120°; C8-C10-N11-H30 179°; hydrogen bond N20-H···O3 1.99 Å | 0.196

Cc1cnncc1/C=N/OP(C)C:

1: C6-C7-C8-N9 180°; C8-N9-O10-P11 -180°; N9-O10-P11-C12 51° | 0.000
2: C6-C7-C8-N9 0°; C8-N9-O10-P11 -180°; N9-O10-P11-C12 51° | 0.027
3: C6-C7-C8-N9 -176°; C8-N9-O10-P11 -176°; N9-O10-P11-C12 90° | 0.043
4: C6-C7-C8-N9 179°; C8-N9-O10-P11 179°; N9-O10-P11-C12 -175° | 0.043
5: C6-C7-C8-N9 -2°; C8-N9-O10-P11 180°; N9-O10-P11-C12 -174° | 0.077

C[Si](C)(C)[C@@H]1CCC[C@@H](N)C[C@@H](C(N)=O)C1:

1: C1-Si2-C5-C6 175°; C8-C9-N10-H34 -67°; C11-C12-C13-N14 -152°; C12-C13-N14-H39 -5° | 0.000
2: C1-Si2-C5-C6 -176°; C8-C9-N10-H34 -178°; C11-C12-C13-N14 -144°; C12-C13-N14-H39 1° | 0.013
3: C1-Si2-C5-C6 175°; C8-C9-N10-H34 -65°; C11-C12-C13-N14 -94°; C12-C13-N14-H39 173° | 0.022
4: C1-Si2-C5-C6 175°; C8-C9-N10-H34 179°; C11-C12-C13-N14 -149°; C12-C13-N14-H39 4° | 0.047